Computed geometry and vibrations of COc1ccc([C@H]2CC=CCC2)cc1, C13H16O (gas phase, Å, at the energy minimum)

30
COc1ccc([C@H]2CC=CCC2)cc1
C 0.9163 -0.8635 0.5965
H -3.8465 -0.3492 -1.2316
C -1.5353 -1.2610 -3.1187
C 3.4243 2.2392 3.2106
H -2.3627 -0.7544 0.6385
H -3.8657 -2.0740 -0.9652
H 2.5415 -1.3640 1.9155
C -0.9874 -0.1636 -0.9210
C -2.7856 -1.4706 -2.7012
C -3.2251 -1.2490 -1.2831
H 0.7497 -1.8934 0.3078
C -0.4420 -0.7466 -2.2274
H -3.5286 -1.8205 -3.4076
C 0.3678 1.4533 0.4616
H -0.2358 2.2587 0.0622
H 1.5436 2.7897 1.6554
H 3.7214 2.8725 2.3726
O 3.1735 0.9147 2.7876
H 0.2611 -1.5551 -2.0027
C 1.3814 1.7615 1.3719
H 2.5482 2.6716 3.6971
C -2.0366 -1.1131 -0.3385
C 0.1140 0.1501 0.0576
H -1.2808 -1.4628 -4.1523
H -1.4942 0.7761 -1.1640
H 4.2395 2.1767 3.9236
C 2.1624 0.7378 1.8934
H 0.1387 0.0146 -2.7529
C 1.9241 -0.5807 1.4997
H -1.5810 -2.0951 -0.1854

Harmonic vibrations (cm^-1): 33, 66, 81, 100, 176, 198, 219, 233, 270, 316, 392, 405, 428, 458, 465, 509, 550, 574, 647, 662, 714, 740, 786, 823, 824, 843, 874, 909, 933, 941, 962, 977, 989, 993, 1030, 1065, 1084, 1086, 1111, 1127, 1164, 1183, 1196, 1209, 1213, 1220, 1246, 1278, 1291, 1306, 1327, 1337, 1357, 1372, 1378, 1404, 1426, 1455, 1479, 1480, 1485, 1498, 1506, 1518, 1555, 1629, 1666, 1703, 3011, 3015, 3020, 3020, 3031, 3062, 3062, 3084, 3087, 3150, 3156, 3170, 3172, 3173, 3204, 3218
Zero-point energy: 163.1 kcal/mol
Entropy at 298.15 K (vibrations below 60 cm^-1 counted as 60): 463.4 J/(mol K)
Rotational constants (GHz): 2.423, 0.288, 0.286